# Calculated vibrations (isolated molecules, harmonic)

## CCC(=O)SCCl, C4H7ClOS

Harmonic vibrations (cm^-1): 15, 51, 72, 192, 210, 256, 309, 370, 484, 510, 699, 722, 774, 791, 850, 969, 1029, 1094, 1122, 1194, 1268, 1287, 1374, 1423, 1430, 1466, 1502, 1509, 1769, 3045, 3061, 3084, 3106, 3141, 3146, 3185
Zero-point energy: 278.2 kJ/mol
Entropy at 298.15 K (vibrations below 60 cm^-1 counted as 60): 394.6 J/(mol K)
Rotational constants (GHz): 3.902, 0.883, 0.791

## O=C(CN1CNc2ccccc21)[C@@H]1OCN[C@@H]2CCSC[C@@H]21, C16H21N3O2S

Harmonic vibrations (cm^-1): 13, 29, 51, 74, 95, 112, 139, 156, 177, 182, 191, 231, 240, 260, 283, 328, 342, 351, 361, 397, 427, 445, 453, 476, 496, 542, 565, 566, 595, 604, 643, 662, 698, 703, 743, 752, 770, 780, 787, 814, 821, 834, 849, 896, 901, 911, 917, 935, 956, 971, 972, 983, 1034, 1049, 1061, 1068, 1074, 1095, 1110, 1118, 1128, 1136, 1144, 1153, 1167, 1174, 1187, 1209, 1209, 1224, 1246, 1249, 1255, 1276, 1290, 1297, 1306, 1321, 1323, 1329, 1345, 1361, 1371, 1378, 1394, 1402, 1409, 1431, 1434, 1446, 1453, 1462, 1468, 1474, 1487, 1504, 1523, 1526, 1547, 1656, 1662, 1787, 2873, 2907, 2920, 2953, 2974, 3015, 3059, 3063, 3071, 3081, 3084, 3086, 3117, 3120, 3121, 3182, 3193, 3206, 3222, 3524, 3589
Zero-point energy: 948.6 kJ/mol
Entropy at 298.15 K (vibrations below 60 cm^-1 counted as 60): 583.3 J/(mol K)
Rotational constants (GHz): 0.519, 0.147, 0.123

## O=C(CN1CNc2ccccc21)[C@@H]1OCN[C@H]2CCSC[C@@H]21, C16H21N3O2S

Harmonic vibrations (cm^-1): 20, 33, 52, 60, 90, 116, 130, 147, 164, 174, 217, 233, 256, 276, 281, 317, 327, 345, 382, 402, 424, 438, 454, 464, 496, 532, 545, 563, 592, 608, 636, 689, 694, 702, 705, 754, 760, 774, 779, 793, 816, 853, 859, 872, 883, 908, 921, 934, 951, 980, 1009, 1017, 1032, 1034, 1050, 1058, 1074, 1092, 1096, 1109, 1122, 1128, 1152, 1163, 1173, 1180, 1184, 1193, 1212, 1243, 1247, 1259, 1265, 1293, 1297, 1304, 1317, 1324, 1336, 1342, 1350, 1361, 1367, 1384, 1386, 1407, 1417, 1421, 1421, 1439, 1469, 1471, 1478, 1487, 1498, 1504, 1510, 1528, 1557, 1648, 1657, 1761, 3010, 3017, 3021, 3030, 3041, 3047, 3049, 3052, 3075, 3079, 3095, 3099, 3109, 3111, 3138, 3183, 3192, 3200, 3211, 3498, 3535
Zero-point energy: 951.1 kJ/mol
Entropy at 298.15 K (vibrations below 60 cm^-1 counted as 60): 584.5 J/(mol K)
Rotational constants (GHz): 0.419, 0.204, 0.161

## O=C(CN1CNc2ccccc21)[C@@H]1OCN[C@H]2CCSC[C@H]21, C16H21N3O2S

Harmonic vibrations (cm^-1): 12, 21, 33, 78, 80, 96, 135, 152, 187, 194, 205, 238, 245, 264, 302, 314, 350, 359, 380, 405, 427, 454, 469, 481, 538, 545, 555, 572, 590, 603, 636, 645, 690, 704, 731, 746, 750, 769, 784, 790, 841, 853, 871, 891, 897, 919, 932, 941, 946, 959, 972, 972, 1003, 1035, 1050, 1055, 1067, 1092, 1111, 1113, 1127, 1132, 1145, 1148, 1162, 1173, 1187, 1195, 1207, 1230, 1245, 1251, 1259, 1275, 1292, 1303, 1314, 1322, 1333, 1334, 1359, 1359, 1377, 1384, 1389, 1389, 1398, 1425, 1437, 1448, 1471, 1475, 1477, 1480, 1503, 1508, 1518, 1528, 1552, 1656, 1660, 1768, 2883, 2992, 3000, 3028, 3038, 3042, 3044, 3048, 3075, 3092, 3098, 3102, 3108, 3138, 3143, 3183, 3189, 3198, 3210, 3523, 3597
Zero-point energy: 950.9 kJ/mol
Entropy at 298.15 K (vibrations below 60 cm^-1 counted as 60): 581.9 J/(mol K)
Rotational constants (GHz): 0.643, 0.134, 0.129

## CC(=O)OCN(C=O)C[Si](C)(C)C, C8H17NO3Si

Harmonic vibrations (cm^-1): 43, 53, 56, 73, 78, 96, 120, 147, 152, 161, 168, 175, 203, 217, 219, 244, 293, 320, 367, 387, 450, 502, 602, 603, 643, 668, 677, 684, 704, 709, 743, 779, 818, 847, 868, 875, 880, 917, 979, 1021, 1039, 1072, 1084, 1178, 1257, 1285, 1288, 1290, 1298, 1307, 1341, 1404, 1429, 1434, 1442, 1455, 1461, 1463, 1465, 1469, 1472, 1479, 1483, 1489, 1500, 1744, 1804, 3028, 3028, 3031, 3031, 3034, 3062, 3093, 3094, 3105, 3110, 3110, 3116, 3122, 3125, 3140, 3159, 3182
Zero-point energy: 649.2 kJ/mol
Entropy at 298.15 K (vibrations below 60 cm^-1 counted as 60): 558.9 J/(mol K)
Rotational constants (GHz): 0.875, 0.568, 0.444

## O=C[C@@H]1CC[C@]2(O)CCNCC[C@@H]12, C10H17NO2

Harmonic vibrations (cm^-1): 37, 74, 117, 148, 197, 225, 249, 298, 319, 371, 381, 420, 434, 452, 526, 544, 622, 636, 679, 703, 769, 800, 813, 850, 869, 886, 928, 940, 961, 966, 994, 1017, 1035, 1057, 1072, 1093, 1104, 1111, 1150, 1180, 1182, 1200, 1224, 1248, 1259, 1271, 1291, 1310, 1323, 1341, 1349, 1361, 1374, 1380, 1383, 1407, 1418, 1428, 1455, 1478, 1480, 1486, 1488, 1503, 1503, 1512, 1772, 2910, 2965, 2986, 3031, 3034, 3038, 3039, 3046, 3057, 3076, 3080, 3085, 3094, 3111, 3124, 3557, 3647
Zero-point energy: 701.8 kJ/mol
Entropy at 298.15 K (vibrations below 60 cm^-1 counted as 60): 441.1 J/(mol K)
Rotational constants (GHz): 1.255, 0.660, 0.571